**Enthalpies of homolysis, computed (isolated molecules, 298.15 K, ±0.5 kcal/mol)**

**ON=CC1CCSCC1**

| bond | radicals formed | enthalpy of homolysis (kcal/mol) |
| --- | --- | --- |
| N-O | hydroxyl radical, [OH] + [N]=CC1CCSCC1 | 61.6 |
| C-C | [CH]=NO + [CH]1CCSCC1 | 96.1 |
| O-H | [O]N=CC1CCSCC1 + hydrogen atom, [H] | 84.5 |
| C-H | ON=[C]C1CCSCC1 + hydrogen atom, [H] | 104.2 |
| C-H | ON=C[C]1CCSCC1 + hydrogen atom, [H] | 82.9 |
| C-H | ON=CC1[CH]CSCC1 + hydrogen atom, [H] | 98.9 |
| C-H | ON=CC1C[CH]SCC1 + hydrogen atom, [H] | 93.4 |

**CC(=O)CC(=O)CBr**

| bond | radicals formed | enthalpy of homolysis (kcal/mol) |
| --- | --- | --- |
| C-C | methyl radical, [CH3] + O=[C]CC(=O)CBr | 85.6 |
| C-C | acetyl radical, C[C]=O + [CH2]C(=O)CBr | 77.0 |
| C-C | [CH2]C(C)=O + O=[C]CBr | 77.1 |
| C-C | CC(=O)C[C]=O + [CH2]Br | 82.3 |
| C-Br | [CH2]C(=O)CC(C)=O + bromine atom, [Br] | 62.7 |
| C-H | [CH2]C(=O)CC(=O)CBr + hydrogen atom, [H] | 96.6 |
| C-H | CC(=O)[CH]C(=O)CBr + hydrogen atom, [H] | 92.1 |
| C-H | CC(=O)CC(=O)[CH]Br + hydrogen atom, [H] | 91.8 |

**OCc1cccc(F)n1**

| bond | radicals formed | enthalpy of homolysis (kcal/mol) |
| --- | --- | --- |
| C-O | hydroxyl radical, [OH] + [CH2]c1cccc(F)n1 | 83.4 |
| C-C | [CH2]O + Fc1ccc[c]n1 | 98.5 |
| C-F | OCc1ccc[c]n1 + fluorine atom, [F] | 126.8 |
| O-H | [O]Cc1cccc(F)n1 + hydrogen atom, [H] | 105.9 |
| C-H | O[CH]c1cccc(F)n1 + hydrogen atom, [H] | 78.7 |
| C-H | OCc1[c]ccc(F)n1 + hydrogen atom, [H] | 114.8 |
| C-H | OCc1c[c]cc(F)n1 + hydrogen atom, [H] | 113.1 |
| C-H | OCc1cc[c]c(F)n1 + hydrogen atom, [H] | 116.0 |

**CC(=O)Oc1cscn1**

| bond | radicals formed | enthalpy of homolysis (kcal/mol) |
| --- | --- | --- |
| C-C | methyl radical, [CH3] + O=[C]Oc1cscn1 | 94.7 |
| C-O | acetyl radical, C[C]=O + [O]c1cscn1 | 72.5 |
| C-O | CC([O])=O + [c]1cscn1 | 102.2 |
| C-H | [CH2]C(=O)Oc1cscn1 + hydrogen atom, [H] | 98.2 |
| C-H | CC(=O)Oc1[c]scn1 + hydrogen atom, [H] | 118.9 |
| C-H | CC(=O)Oc1cs[c]n1 + hydrogen atom, [H] | 112.4 |